Calculated heats of reaction (gas phase, 298.15 K, ±0.03 eV)

| reaction | type | heat of reaction (eV) |
| --- | --- | --- |
| CP(C)(=O)CF + ClCl (chlorine) → CP(C)(=O)C(F)Cl + Cl (hydrogen chloride) | chlorination of a saturated carbon | -1.212 |
| CP(C)(=O)CF + ClCl (chlorine) → CP(=O)(CF)CCl + Cl (hydrogen chloride) | chlorination of a saturated carbon | -0.964 |
| CP(C)(=O)CN + ClCl (chlorine) → CP(C)(=O)C(N)Cl + Cl (hydrogen chloride) | chlorination of a saturated carbon | -1.432 |
| CP(C)(=O)CN + ClCl (chlorine) → CP(=O)(CN)CCl + Cl (hydrogen chloride) | chlorination of a saturated carbon | -1.095 |
| CP(C)(=O)COc1ccccc1 + O[N+](=O)[O-] (nitric acid) → CP(C)(=O)COc1ccc([N+](=O)[O-])cc1 + O (water) | nitration of the aromatic ring with nitric acid | -1.336 |
| CP(C)(=O)COc1ccccc1 + ClCl (chlorine) → CP(=O)(CCl)COc1ccccc1 + Cl (hydrogen chloride) | chlorination of a saturated carbon | -0.982 |
| CP(C)(=O)COc1ccccc1 + O[N+](=O)[O-] (nitric acid) → CP(C)(=O)COc1cccc([N+](=O)[O-])c1 + O (water) | nitration of the aromatic ring with nitric acid | -1.300 |
| CP(C)(=O)COc1ccccc1 + ClCl (chlorine) → CP(C)(=O)COc1cccc(Cl)c1 + Cl (hydrogen chloride) | chlorination of the aromatic ring | -1.265 |